# Reaction enthalpies from bond strengths (calculated, isolated molecules, 298.15 K, bond dissociation enthalpies in kcal/mol, ±0.5 kcal/mol)

C=CCC=NCCl + BrBr -> C=CCC=NC(Cl)Br + Br; broken C-H in C=CCC=NCCl 85.2, Br-Br in BrBr 46.0; formed C-Br in C=CCC=NC(Cl)Br 54.3, H-Br in Br 87.2; ΔH 131.2 - 141.5 = -10.3 kcal/mol